Geometry, calculated (gas phase, Å, at the energy minimum)

19
C5H10O3S
C 0.999 -1.879 0.130
C 0.836 1.357 -1.053
C -0.069 2.906 0.952
O 1.174 0.438 -0.058
C 0.386 -0.710 -0.063
H 1.674 2.043 -1.181
H -1.327 -4.111 0.217
O 0.406 -3.089 0.245
H 0.825 3.520 0.854
H -0.880 3.490 1.379
H 2.073 -1.934 0.236
H -1.464 -2.460 0.872
C -1.002 -3.083 0.105
S -0.620 2.394 -0.674
H 0.602 0.869 -2.001
H -0.676 -0.549 -0.164
O -1.776 1.484 -0.464
H -1.290 -2.708 -0.880
H 0.129 2.020 1.550
SMILES: CO/C=C/OC[S@](C)=O

19
C5H10O3S
H 1.053 -2.954 1.616
H -2.046 2.866 0.873
H -2.961 1.384 0.504
H 0.228 2.926 0.281
H -0.504 -0.267 -1.678
O 1.465 0.084 -1.076
S -0.243 -1.429 0.360
H 1.217 -3.232 -0.140
C 1.182 -2.480 0.646
H 2.078 -1.862 0.642
O -1.378 -2.313 -0.006
H -1.633 1.332 1.684
O -1.118 1.448 -0.320
H 0.674 -1.609 -1.839
H 2.205 1.836 -0.397
C -1.985 1.782 0.756
C 0.354 -0.764 -1.234
C 0.143 1.937 -0.154
C 1.268 1.316 -0.519
SMILES: CO/C=C\OC[S@](C)=O

13
C3H8OSi
H -1.397 -1.747 -1.748
H 1.382 2.356 -0.507
C -0.817 -0.130 0.224
C -0.415 -1.862 -1.288
H 2.285 0.737 1.007
H -1.200 1.276 1.673
O 0.018 -0.639 -0.713
H 1.322 2.766 1.852
H 0.312 -2.122 -2.050
C -0.461 0.921 0.968
H -0.452 -2.651 -0.537
H -1.779 -0.627 0.305
Si 1.202 1.722 0.814
SMILES: CO/C=C\[SiH3]

21
C6H11NO3
C 3.082 -1.072 0.791
H 1.671 0.515 0.816
H 0.257 1.283 -0.879
C -0.534 0.546 -0.888
C 1.891 -0.353 0.193
O 4.129 -0.475 0.945
H -2.054 1.380 1.171
H 2.173 -0.003 -0.802
C -1.851 0.968 -1.461
H 1.997 -2.800 0.963
H -3.600 0.855 0.472
H 3.651 -2.880 1.511
H -2.539 0.114 -1.484
C -2.883 1.681 0.527
H -3.373 2.551 0.953
O 0.772 -1.218 0.122
N 2.886 -2.366 1.116
H -1.724 1.328 -2.480
H -1.154 -1.418 -0.415
C -0.358 -0.686 -0.410
O -2.441 2.049 -0.761
SMILES: COC/C=C/OCC(N)=O

21
C6H11NO3
H -0.202 -3.641 0.263
C 0.431 -2.784 0.016
H -0.377 -1.165 1.816
H -1.654 2.098 0.409
O 0.173 1.230 0.883
H -1.773 -2.088 1.229
O -0.348 -1.624 -0.190
O 1.761 2.782 -1.923
C -1.165 1.160 0.648
H 0.526 -0.018 -1.042
C -1.079 -1.279 0.984
H 0.247 3.182 0.173
C -1.812 -0.002 0.733
C 1.236 1.928 -1.231
C 0.848 2.271 0.200
H 0.962 -2.987 -0.909
H 1.761 2.476 0.752
H -2.879 -0.008 0.574
H 1.153 -2.633 0.823
N 0.979 0.669 -1.630
H 1.212 0.434 -2.578
SMILES: COC/C=C\OCC(N)=O

20
C6H11ClO2
C -2.376 -0.614 0.497
Cl 1.268 1.754 -3.588
H 0.019 0.091 -2.487
H -3.458 -0.535 0.538
H 0.012 0.792 2.599
C 0.189 0.097 1.791
O 1.369 -0.336 -0.212
H -0.340 -1.732 2.756
C 0.665 0.895 -2.150
H 1.520 1.446 0.837
H -0.199 -1.847 0.994
O -1.942 -1.046 1.767
H -1.954 0.361 0.237
H -2.095 -1.335 -0.277
H 0.088 1.603 -1.561
H 2.391 -0.372 -1.954
C 1.027 0.479 0.828
H 2.512 1.162 -1.076
C 1.838 0.351 -1.360
C -0.534 -1.213 1.819
SMILES: COC/C=C\OCCCl